Enthalpies of homolysis, calculated (isolated molecules, 298.15 K, some bonds left out, ±0.02 eV)

CC(C)C1CCCC(CN)N1:

bond: radicals formed; enthalpy of homolysis (eV)
- C-C: CC(C)C1CCC[CH]N1 + [CH2]N; 3.365
- C-C: isopropyl radical (C[CH]C) + NCC1CCC[CH]N1; 3.478
- C-N: [CH2]C1CCCC(C(C)C)N1 + amino radical ([NH2]); 3.797
- C-C: methyl radical ([CH3]) + C[CH]C1CCCC(CN)N1; 3.827
- C-H: CC(C)C1CCC[C](CN)N1 + hydrogen atom ([H]); 3.916
- C-H: CC(C)[C]1CCCC(CN)N1 + hydrogen atom ([H]); 3.942
- C-H: CC(C)C1CCCC([CH]N)N1 + hydrogen atom ([H]); 4.004
- N-H: CC(C)C1CCCC(CN)[N]1 + hydrogen atom ([H]); 4.103
- C-H: C[C](C)C1CCCC(CN)N1 + hydrogen atom ([H]); 4.179
- C-H: CC(C)C1C[CH]CC(CN)N1 + hydrogen atom ([H]); 4.301
- N-H: CC(C)C1CCCC(C[NH])N1 + hydrogen atom ([H]); 4.320
- C-H: CC(C)C1[CH]CCC(CN)N1 + hydrogen atom ([H]); 4.372
- C-H: CC(C)C1CC[CH]C(CN)N1 + hydrogen atom ([H]); 4.373
- C-H: [CH2]C(C)C1CCCC(CN)N1 + hydrogen atom ([H]); 4.388

C=C(CC(C)=O)C1CC1:

- C-C: [CH2]C(=C)C1CC1 + acetyl radical (C[C]=O); 3.068
- C-H: C=C([CH]C(C)=O)C1CC1 + hydrogen atom ([H]); 3.645
- C-C: C=C(C[C]=O)C1CC1 + methyl radical ([CH3]); 3.660
- C-C: C=[C]C1CC1 + [CH2]C(C)=O; 3.979
- C-H: C=C(CC(C)=O)[C]1CC1 + hydrogen atom ([H]); 4.157
- C-H: [CH2]C(=O)CC(=C)C1CC1 + hydrogen atom ([H]); 4.169
- C-C: C=[C]CC(C)=O + [CH]1CC1; 4.711
- C-H: C=C(CC(C)=O)C1[CH]C1 + hydrogen atom ([H]); 4.727
- C-H: [CH]=C(CC(C)=O)C1CC1 + hydrogen atom ([H]); 4.863

COCOc1cccc(C(N)=O)c1:

- C-O: [CH2]OC + NC(=O)c1cccc([O])c1; 3.040
- C-O: methyl radical ([CH3]) + NC(=O)c1cccc(OC[O])c1; 3.647
- C-O: methoxy radical (C[O]) + [CH2]Oc1cccc(C(N)=O)c1; 3.880
- C-H: CO[CH]Oc1cccc(C(N)=O)c1 + hydrogen atom ([H]); 4.238
- C-H: [CH2]OCOc1cccc(C(N)=O)c1 + hydrogen atom ([H]); 4.250
- C-N: COCOc1cccc([C]=O)c1 + amino radical ([NH2]); 4.251
- C-C: COCOc1c[c]ccc1 + N[C]=O; 4.360
- C-O: COC[O] + NC(=O)c1c[c]ccc1; 4.379
- N-H: COCOc1cccc(C([NH])=O)c1 + hydrogen atom ([H]); 4.796
- C-H: COCOc1[c]c(C(N)=O)ccc1 + hydrogen atom ([H]); 4.821
- C-H: COCOc1cc[c]c(C(N)=O)c1 + hydrogen atom ([H]); 4.856
- C-H: COCOc1c[c]cc(C(N)=O)c1 + hydrogen atom ([H]); 4.892
- C-H: COCOc1[c]ccc(C(N)=O)c1 + hydrogen atom ([H]); 4.931

NC(=O)c1cccnc1O:

- O-H: NC(=O)c1cccnc1[O] + hydrogen atom ([H]); 4.129
- C-N: amino radical ([NH2]) + O=[C]c1cccnc1O; 4.392
- C-C: N[C]=O + Oc1[c]cccn1; 4.523
- C-H: NC(=O)c1cc[c]nc1O + hydrogen atom ([H]); 4.655
- C-H: NC(=O)c1[c]ccnc1O + hydrogen atom ([H]); 4.779
- N-H: [NH]C(=O)c1cccnc1O + hydrogen atom ([H]); 4.873
- C-O: NC(=O)c1[c]nccc1 + hydroxyl radical ([OH]); 4.962
- C-H: NC(=O)c1c[c]cnc1O + hydrogen atom ([H]); 4.984

C=CC(O)C(=O)OCc1ccccc1:

- C-H: C=C[C](O)C(=O)OCc1ccccc1 + hydrogen atom ([H]); 3.161
- C-C: C=C[CH]O + O=[C]OCc1ccccc1; 3.230
- C-O: C=C[CH]C(=O)OCc1ccccc1 + hydroxyl radical ([OH]); 3.359
- C-O: C=CC(O)C([O])=O + benzyl radical ([CH2]c1ccccc1); 3.470
- C-C: vinyl radical ([CH]=C) + O=C([CH]O)OCc1ccccc1; 3.733
- C-H: C=CC(O)C(=O)O[CH]c1ccccc1 + hydrogen atom ([H]); 3.848
- C-C: [CH2]OC(=O)C(O)C=C + phenyl radical ([c]1ccccc1); 4.455
- C-H: C=[C]C(O)C(=O)OCc1ccccc1 + hydrogen atom ([H]); 4.798
- O-H: C=CC([O])C(=O)OCc1ccccc1 + hydrogen atom ([H]); 4.820
- C-H: [CH]=CC(O)C(=O)OCc1ccccc1 + hydrogen atom ([H]); 4.863
- C-H: C=CC(O)C(=O)OCc1c[c]ccc1 + hydrogen atom ([H]); 4.892
- C-H: C=CC(O)C(=O)OCc1cc[c]cc1 + hydrogen atom ([H]); 4.894
- C-H: C=CC(O)C(=O)OCc1[c]cccc1 + hydrogen atom ([H]); 4.894

NC1CC(=O)N(Cl)C1:

- Cl-N: NC1C[N]C(=O)C1 + chlorine atom ([Cl]); 2.753
- C-N: amino radical ([NH2]) + O=C1C[CH]CN1Cl; 3.703
- C-H: N[C]1CC(=O)N(Cl)C1 + hydrogen atom ([H]); 3.977
- C-H: NC1[CH]N(Cl)C(=O)C1 + hydrogen atom ([H]); 4.096
- C-H: NC1[CH]C(=O)N(Cl)C1 + hydrogen atom ([H]); 4.149
- N-H: [NH]C1CC(=O)N(Cl)C1 + hydrogen atom ([H]); 4.375

COc1ccc(C2OC2SC)cc1:

- C-O: methyl radical ([CH3]) + CSC1OC1c1ccc([O])cc1; 2.795
- C-S: COc1ccc(C2OC2[S])cc1 + methyl radical ([CH3]); 3.144
- C-S: COc1ccc(C2[CH]O2)cc1 + C[S]; 3.398
- C-H: [CH2]SC1OC1c1ccc(OC)cc1 + hydrogen atom ([H]); 4.126
- C-H: COc1ccc([C]2OC2SC)cc1 + hydrogen atom ([H]); 4.190
- C-H: [CH2]Oc1ccc(C2OC2SC)cc1 + hydrogen atom ([H]); 4.235
- C-H: COc1ccc(C2O[C]2SC)cc1 + hydrogen atom ([H]); 4.277
- C-O: methoxy radical (C[O]) + CSC1OC1c1cc[c]cc1; 4.424
- C-C: COc1cc[c]cc1 + CSC1[CH]O1; 4.793
- C-H: COc1c[c]c(C2OC2SC)cc1 + hydrogen atom ([H]); 4.898
- C-H: COc1[c]cc(C2OC2SC)cc1 + hydrogen atom ([H]); 4.921

CCCOC(=O)CCO:

- C-C: [CH2]C(=O)OCCC + [CH2]O; 3.716
- C-C: ethyl radical ([CH2]C) + [CH2]OC(=O)CCO; 3.886
- C-C: methyl radical ([CH3]) + [CH2]COC(=O)CCO; 3.941
- C-O: [CH2]CC + [O]C(=O)CCO; 3.977
- C-H: CCCOC(=O)C[CH]O + hydrogen atom ([H]); 4.118
- C-C: CCCO[C]=O + [CH2]CO; 4.157
- C-H: CCCOC(=O)[CH]CO + hydrogen atom ([H]); 4.176
- C-O: [CH2]CC(=O)OCCC + hydroxyl radical ([OH]); 4.186
- C-H: CC[CH]OC(=O)CCO + hydrogen atom ([H]); 4.271
- C-H: C[CH]COC(=O)CCO + hydrogen atom ([H]); 4.328
- C-O: CCC[O] + O=[C]CCO; 4.398
- C-H: [CH2]CCOC(=O)CCO + hydrogen atom ([H]); 4.421
- O-H: CCCOC(=O)CC[O] + hydrogen atom ([H]); 4.681